Calculated heats of reaction (isolated molecules, 298.15 K, from a machine-learned potential, ±0.8 kcal/mol):

reaction: type | heat of reaction (kcal/mol)
C[Si](C)(C)CC(=O)C=C(O)CF + 1,3-butadiene (C=CC=C) → C[Si](C)(C)CC(=O)C1CC=CCC1(O)CF: Diels-Alder reaction with 1,3-butadiene | -27.0
C[Si](C)(C)CC(=O)C=C(O)CF + methane (C) → CCF + C[Si](C)(C)CC(=O)C=CO: exchange of groups with methane | 5.6
C[Si](C)(C)CC(=O)C=C(O)CF + water (O) → C[Si](C)(C)CC(O)(O)C=C(O)CF: hydration of the carbonyl group | 7.5
C[Si](C)(C)CC(=O)C=C(O)CF + bromine (BrBr) → C[Si](C)(C)CC(=O)C(Br)C(O)(Br)CF: addition of bromine to the C=C bond | -14.5
C[Si](C)(C)CC(=O)C=C(O)CF + hydrogen ([H][H]) → C[Si](C)(C)CC(O)C=C(O)CF: hydrogenation of the C=O bond | -0.3
C[Si](C)(C)CC(=O)C=C(O)CF + hydrogen bromide (Br) → C[Si](C)(C)CC(=O)C(Br)C(O)CF: addition of hydrogen bromide to the C=C bond | -0.8
C[Si](C)(C)CC(=O)C=C(O)CF + methanol (CO) → COC(O)(C=C(O)CF)C[Si](C)(C)C: addition of methanol to the carbonyl group | 3.5
C[Si](C)(C)CC(=O)C=C(O)CF + hydrogen chloride (Cl) → C[Si](C)(C)CC(=O)CC(O)(Cl)CF: addition of hydrogen chloride to the C=C bond | -7.2
C[Si](C)(C)CC(=O)C=C(O)[SiH3] + methane (C) → CC(=O)C=C(O)[SiH3] + C[Si](C)(C)C: exchange of groups with methane | 4.2
C[Si](C)(C)CC(=O)C=C(O)[SiH3] + hydrogen bromide (Br) → C[Si](C)(C)CC(=O)C(Br)C(O)[SiH3]: addition of hydrogen bromide to the C=C bond | -0.6
C[Si](C)(C)CC(=O)C=C(O)[SiH3] + water (O) → C[Si](C)(C)CC(=O)C(O)C(O)[SiH3]: addition of water to the C=C bond | 4.0
C[Si](C)(C)CC(=O)C=C(O)[SiH3] + chlorine (ClCl) → C[Si](C)(C)C(Cl)C(=O)C=C(O)[SiH3] + hydrogen chloride (Cl): chlorination of a saturated carbon | -25.9
C[Si](C)(C)CC(=O)C=C(O)[SiH3] + bromine (BrBr) → C[Si](C)(C)CC(=O)C(Br)C(O)([SiH3])Br: addition of bromine to the C=C bond | -17.4
C[Si](C)(C)CC(=O)C=C(O)[SiH3] + methanol (CO) → COC(O)(C=C(O)[SiH3])C[Si](C)(C)C: addition of methanol to the carbonyl group | 2.3
C[Si](C)(C)CC(=O)C=C(O)[SiH3] + hydrogen chloride (Cl) → C[Si](C)(C)CC(=O)CC(O)([SiH3])Cl: addition of hydrogen chloride to the C=C bond | -5.4
C[Si](C)(C)CC(=O)C=C(O)[SiH3] + hydrogen ([H][H]) → C[Si](C)(C)CC(O)C=C(O)[SiH3]: hydrogenation of the C=O bond | -1.9
C[Si](C)(C)CC(=O)C=CO + bromine (BrBr) → C[Si](C)(C)CC(=O)C(Br)C(O)Br: addition of bromine to the C=C bond | -15.0
C[Si](C)(C)CC(=O)C=CO + hydrogen chloride (Cl) → C[Si](C)(C)CC(=O)C(Cl)CO: addition of hydrogen chloride to the C=C bond | -0.1
C[Si](C)(C)CC(=O)C=CO + hydrogen bromide (Br) → C[Si](C)(C)CC(=O)CC(O)Br: addition of hydrogen bromide to the C=C bond | -7.1
C[Si](C)(C)CC(=O)C=CO + hydrogen ([H][H]) → C[Si](C)(C)CC(=O)CCO: hydrogenation of the C=C bond | -16.1
C[Si](C)(C)CC(=O)C=CO + hydrogen ([H][H]) → C[Si](C)(C)CC(O)C=CO: hydrogenation of the C=O bond | 0.0
C[Si](C)(C)CC(=O)C=CO + water (O) → C[Si](C)(C)CC(=O)CC(O)O: addition of water to the C=C bond | -7.1
C[Si](C)(C)CC(=O)C=CO + chlorine (ClCl) → C[Si](C)(C)C(Cl)C(=O)C=CO + hydrogen chloride (Cl): chlorination of a saturated carbon | -26.0
C[Si](C)(C)CC(=O)C=CO + methylamine (CN) → CN=C(C=CO)C[Si](C)(C)C + water (O): imine formation with methylamine | -0.5
Cc1ccc(C(O)=CC(=O)CC(F)F)cc1 + hydrogen ([H][H]) → Cc1ccc(C(O)=CC(O)CC(F)F)cc1: hydrogenation of the C=O bond | -4.4
Cc1ccc(C(O)=CC(=O)CC(F)F)cc1 + hydrogen bromide (Br) → Cc1ccc(C(O)(Br)CC(=O)CC(F)F)cc1: addition of hydrogen bromide to the C=C bond | -2.4
Cc1ccc(C(O)=CC(=O)CC(F)F)cc1 + methane (C) → CCC(F)F + Cc1ccc(C(O)=CC=O)cc1: exchange of groups with methane | 7.8
Cc1ccc(C(O)=CC(=O)CC(F)F)cc1 + chlorine (ClCl) → Cc1ccc(C(O)=CC(=O)CC(F)F)cc1Cl + hydrogen chloride (Cl): chlorination of the aromatic ring | -29.6
Cc1ccc(C(O)=CC(=O)CC(F)F)cc1 + nitric acid (O[N+](=O)[O-]) → Cc1ccc(C(O)=CC(=O)CC(F)F)c([N+](=O)[O-])c1 + water (O): nitration of the aromatic ring with nitric acid | -23.9
Cc1ccc(C(O)=CC(=O)CC(F)F)cc1 + water (O) → Cc1ccc(C(O)=CC(O)(O)CC(F)F)cc1: hydration of the carbonyl group | 5.9
Cc1ccc(C(O)=CC(=O)CC(F)F)cc1 + hydrogen bromide (Br) → Cc1ccc(C(O)C(Br)C(=O)CC(F)F)cc1: addition of hydrogen bromide to the C=C bond | 4.3
Cc1ccc(C(O)=CC(=O)CC(F)F)cc1 + bromine (BrBr) → Cc1ccc(C(O)(Br)C(Br)C(=O)CC(F)F)cc1: addition of bromine to the C=C bond | -11.1
Cc1ccc(CC(=O)C=C(N)O)cc1 + chlorine (ClCl) → Cc1ccc(CC(=O)C=C(N)O)c(Cl)c1 + hydrogen chloride (Cl): chlorination of the aromatic ring | -30.3
Cc1ccc(CC(=O)C=C(N)O)cc1 + hydrogen ([H][H]) → Cc1ccc(CC(O)C=C(N)O)cc1: hydrogenation of the C=O bond | 1.7
Cc1ccc(CC(=O)C=C(N)O)cc1 + chlorine (ClCl) → Cc1ccc(C(Cl)C(=O)C=C(N)O)cc1 + hydrogen chloride (Cl): chlorination of a saturated carbon | -27.5
Cc1ccc(CC(=O)C=C(N)O)cc1 + water (O) → Cc1ccc(CC(=O)C(O)C(N)O)cc1: addition of water to the C=C bond | 11.1
Cc1ccc(CC(=O)C=C(N)O)cc1 + nitric acid (O[N+](=O)[O-]) → Cc1ccc(CC(=O)C=C(N)O)cc1[N+](=O)[O-] + water (O): nitration of the aromatic ring with nitric acid | -29.6
Cc1ccc(CC(=O)C=C(N)O)cc1 + hydrogen bromide (Br) → Cc1ccc(CC(=O)CC(N)(O)Br)cc1: addition of hydrogen bromide to the C=C bond | -0.1
Cc1ccc(CC(=O)C=C(N)O)cc1 + hydroxylamine (NO) → Cc1ccc(CC(C=C(N)O)=NO)cc1 + water (O): oxime formation | -2.2
Cc1ccc(CC(=O)C=C(N)O)cc1 + hydrogen cyanide (C#N) → Cc1ccc(CC(O)(C#N)C=C(N)O)cc1: addition of hydrogen cyanide to the carbonyl group | 7.1
Cc1ccc(CC(=O)C=C(O)C2CO2)cc1 + water (O) → Cc1ccc(CC(=O)C=C(O)C(O)CO)cc1: opening of the epoxide with water | -21.4
Cc1ccc(CC(=O)C=C(O)C2CO2)cc1 + methanol (CO) → COC(O)(C=C(O)C1CO1)Cc1ccc(C)cc1: addition of methanol to the carbonyl group | -1.1
Cc1ccc(CC(=O)C=C(O)C2CO2)cc1 + methylamine (CN) → CN=C(C=C(O)C1CO1)Cc1ccc(C)cc1 + water (O): imine formation with methylamine | -0.7
Cc1ccc(CC(=O)C=C(O)C2CO2)cc1 + chlorine (ClCl) → Cc1ccc(CC(=O)C=C(O)C2CO2)c(Cl)c1 + hydrogen chloride (Cl): chlorination of the aromatic ring | -30.2
Cc1ccc(CC(=O)C=C(O)C2CO2)cc1 + chlorine (ClCl) → Cc1ccc(CC(=O)C=C(O)C2(Cl)CO2)cc1 + hydrogen chloride (Cl): chlorination of a saturated carbon | -27.8
Cc1ccc(CC(=O)C=C(O)C2CO2)cc1 + chlorine (ClCl) → Cc1ccc(C(Cl)C(=O)C=C(O)C2CO2)cc1 + hydrogen chloride (Cl): chlorination of a saturated carbon | -25.8
Cc1ccc(CC(=O)C=C(O)C2CO2)cc1 + hydrogen bromide (Br) → Cc1ccc(CC(=O)CC(O)(Br)C2CO2)cc1: addition of hydrogen bromide to the C=C bond | -5.6
Cc1ccc(CC(=O)C=C(O)C2CO2)cc1 + water (O) → Cc1ccc(CC(O)(O)C=C(O)C2CO2)cc1: hydration of the carbonyl group | 2.7
Cc1ccc(CC(=O)C=C(O)Cl)cc1 + chlorine (ClCl) → Cc1ccc(CC(=O)C=C(O)Cl)cc1Cl + hydrogen chloride (Cl): chlorination of the aromatic ring | -30.1
Cc1ccc(CC(=O)C=C(O)Cl)cc1 + hydrogen chloride (Cl) → Cc1ccc(CC(=O)CC(O)(Cl)Cl)cc1: addition of hydrogen chloride to the C=C bond | -3.0
Cc1ccc(CC(=O)C=C(O)Cl)cc1 + nitric acid (O[N+](=O)[O-]) → Cc1ccc(CC(=O)C=C(O)Cl)cc1[N+](=O)[O-] + water (O): nitration of the aromatic ring with nitric acid | -28.3
Cc1ccc(CC(=O)C=C(O)Cl)cc1 + methylamine (CN) → CN=C(C=C(O)Cl)Cc1ccc(C)cc1 + water (O): imine formation with methylamine | 10.1
Cc1ccc(CC(=O)C=C(O)Cl)cc1 + water (O) → Cc1ccc(CC(=O)CC(O)(O)Cl)cc1: addition of water to the C=C bond | -10.5
Cc1ccc(CC(=O)C=C(O)Cl)cc1 + hydrogen bromide (Br) → Cc1ccc(CC(=O)CC(O)(Cl)Br)cc1: addition of hydrogen bromide to the C=C bond | -4.3
Cc1ccc(CC(=O)C=C(O)Cl)cc1 + hydrogen ([H][H]) → Cc1ccc(CC(=O)CC(O)Cl)cc1: hydrogenation of the C=C bond | -19.5
Cc1ccc(CC(=O)C=C(O)Cl)cc1 + nitric acid (O[N+](=O)[O-]) → Cc1ccc(CC(=O)C=C(O)Cl)c([N+](=O)[O-])c1 + water (O): nitration of the aromatic ring with nitric acid | -29.0
Cc1ccc(CC(=O)C=C(O)S(C)=O)cc1 + water (O) → Cc1ccc(CC(O)(O)C=C(O)S(C)=O)cc1: hydration of the carbonyl group | 0.8
Cc1ccc(CC(=O)C=C(O)S(C)=O)cc1 + nitric acid (O[N+](=O)[O-]) → Cc1ccc(CC(=O)C=C(O)S(C)=O)c([N+](=O)[O-])c1 + water (O): nitration of the aromatic ring with nitric acid | -29.0
Cc1ccc(CC(=O)C=C(O)S(C)=O)cc1 + methanol (CO) → COC(O)(C=C(O)S(C)=O)Cc1ccc(C)cc1: addition of methanol to the carbonyl group | -1.7
Cc1ccc(CC(=O)C=C(O)S(C)=O)cc1 + bromine (BrBr) → Cc1ccc(CC(=O)C(Br)C(O)(Br)S(C)=O)cc1: addition of bromine to the C=C bond | -15.3
Cc1ccc(CC(=O)C=C(O)S(C)=O)cc1 + methane (C) → C=C(O)S(C)=O + CC(=O)Cc1ccc(C)cc1: exchange of groups with methane | 11.1
Cc1ccc(CC(=O)C=C(O)S(C)=O)cc1 + water (O) → Cc1ccc(CC(=O)C(O)C(O)S(C)=O)cc1: addition of water to the C=C bond | -1.6
Cc1ccc(CC(=O)C=C(O)S(C)=O)cc1 + chlorine (ClCl) → CS(=O)C(O)=CC(=O)Cc1ccc(CCl)cc1 + hydrogen chloride (Cl): chlorination of a saturated carbon | -26.9
Cc1ccc(CC(=O)C=C(O)S(C)=O)cc1 + hydroxylamine (NO) → Cc1ccc(CC(C=C(O)S(C)=O)=NO)cc1 + water (O): oxime formation | -8.2